# Electron affinities of radicals, calculated (isolated molecules, 298.15 K, from a machine-learned potential, ±0.5 kcal/mol)

| radical | anion | electron affinity (kcal/mol) |
| --- | --- | --- |
| [C]#Cc1cccc(OCC=C)c1 | [C-]#Cc1cccc(OCC=C)c1 | 74.3 |